# Electron affinities of radicals, computed (isolated molecules, 298.15 K, ±2 kJ/mol)

radical: anion | electron affinity (kJ/mol)
- CC(C)C1=NC=C[N]1: CC(C)c1ncc[n-]1 | 241.7
- CCC1=C[N]C(c2ccccc2)=N1: CCc1c[n-]c(-c2ccccc2)n1 | 245.5
- CCC1=C[N]C(C(F)(F)F)=N1: CCc1c[n-]c(C(F)(F)F)n1 | 310.4
- CCC1=C[N]C(C(N)=O)=N1: CCc1c[n-]c(C(N)=O)n1 | 293.0
- CCc1c[nH]c(C([NH])=O)n1: CCc1c[nH]c(C([NH-])=O)n1 | 302.8
- CCC1=C[N]C(C=O)=N1: CCc1c[n-]c(C=O)n1 | 308.0
- CCC1=C[N]C(CC)=N1: CCc1c[n-]c(CC)n1 | 228.9
- CCC1=C[N]C(CN)=N1: CCc1c[n-]c(CN)n1 | 243.6
- CCC1=C[N]C(CO)=N1: CCc1c[n-]c(CO)n1 | 260.4
- CCc1c[nH]c(C[O])n1: CCc1c[nH]c(C[O-])n1 | 241.0